## Conformers (computed, isolated molecules, atoms numbered as in the SMILES, hydrogens last, ±0.1 kcal/mol)

### CS(=O)(=O)C/C(=N/O)[N+](=O)[O-]

conformer,shape,energy above the lowest (kcal/mol)
1,C1-S2-C5-C6 57°; S2-C5-C6-N7 -113°; C6-N7-O8-H17 177°; C5-C6-N9-O10 -118°,0.00
2,C1-S2-C5-C6 -68°; S2-C5-C6-N7 -104°; C6-N7-O8-H17 179°; C5-C6-N9-O10 -118°,0.54
3,C1-S2-C5-C6 -100°; S2-C5-C6-N7 -121°; C6-N7-O8-H17 178°; C5-C6-N9-O10 -140°,1.38
4,C1-S2-C5-C6 171°; S2-C5-C6-N7 106°; C6-N7-O8-H17 -179°; C5-C6-N9-O10 -52°,1.94

### CS(=O)(=O)C/C(=N\O)[N+](=O)[O-]

conformer,shape,energy above the lowest (kcal/mol)
1,C1-S2-C5-C6 -86°; S2-C5-C6-N7 -89°; C6-N7-O8-H17 178°; C5-C6-N9-O10 -6°,0.00
2,C1-S2-C5-C6 92°; S2-C5-C6-N7 89°; C6-N7-O8-H17 -178°; C5-C6-N9-O10 9°,0.02
3,C1-S2-C5-C6 78°; S2-C5-C6-N7 90°; C6-N7-O8-H17 -178°; C5-C6-N9-O10 2°,0.03
4,C1-S2-C5-C6 67°; S2-C5-C6-N7 -99°; C6-N7-O8-H17 -176°; C5-C6-N9-O10 29°,0.15